Geometry, computed (gas phase, Å, at the energy minimum)

51
C14H27N7O3
H -1.076 0.165 3.259
H -1.450 -0.443 0.726
C -0.662 -0.808 1.386
H 1.222 -0.791 4.507
H -1.671 1.311 -5.880
H 2.096 1.989 0.818
H -0.609 -0.448 -4.762
H 0.945 2.517 -6.275
C -0.482 -1.858 3.738
C -0.114 2.613 -6.023
H 1.418 -0.659 -0.546
H -3.074 -1.090 3.844
C 2.554 0.766 2.394
C 0.518 0.128 1.175
C -0.117 0.521 -4.835
H 0.203 3.252 -2.758
N -0.196 3.405 -4.807
N 2.404 1.991 1.777
C 0.358 2.680 -3.671
H -1.286 1.368 -3.240
C 0.112 0.790 -1.148
H 2.867 -1.634 2.821
C -0.234 1.277 -3.515
C -1.185 -0.835 2.824
H -3.234 -0.536 2.164
C -2.213 -3.433 3.223
H -2.639 -3.344 4.228
O 3.401 0.566 3.249
H -0.418 -1.812 1.034
O -0.800 1.526 -0.813
N 0.938 0.169 -0.230
H -1.161 3.651 -4.619
H -0.606 3.152 -6.829
N 1.653 -0.200 2.005
O -2.875 -2.514 2.365
H 3.174 2.606 1.975
H 1.333 0.166 -2.656
H 1.538 -2.277 1.870
N 0.411 0.518 -2.459
H 1.397 -2.541 4.448
C -2.671 -1.189 2.828
C 1.808 -1.518 2.606
C 1.020 -1.675 3.900
N -0.663 1.265 -5.962
H 0.184 1.137 1.413
H 1.438 2.586 -3.829
H -0.930 -1.746 4.732
H -0.355 -3.448 2.443
N -0.794 -3.231 3.329
H 0.943 0.335 -5.045
H -2.418 -4.422 2.823

Structure: NC(=O)N1CC[C@@H]2NCOC[C@@H]2C[C@@H]1NC(=O)NC1CNCNC1

51
C14H27N7O3
H 1.138 5.771 -1.457
C -1.661 -4.530 0.020
C 0.570 1.142 -0.965
C -1.280 -3.165 0.602
H -2.038 0.322 1.500
H 2.707 3.766 -0.026
H -1.318 -0.330 -0.315
H 2.811 2.743 -3.647
N 0.932 -1.142 3.347
H -2.990 -1.858 0.335
H -0.609 -3.335 1.451
H 1.551 -0.614 -0.609
C 0.883 -1.155 1.966
H 2.436 1.114 -1.778
C -0.404 -0.862 -0.064
C -1.480 -0.392 2.107
C -0.540 -2.336 -0.445
C -2.325 -1.635 2.370
H 0.450 -2.764 -0.599
H 3.835 3.049 -2.226
C 1.833 4.054 -0.617
H 0.951 3.946 0.011
N 1.989 5.450 -1.011
H -0.924 -4.861 -0.710
H -3.289 -1.322 2.775
H -4.387 -5.185 0.568
C -3.969 -4.225 0.253
H 3.664 4.941 -3.783
H -1.835 -2.255 3.126
H 4.005 5.355 -1.385
H -1.718 -5.294 0.804
O -2.894 -4.434 -0.664
O 1.811 -1.620 1.311
C 3.086 5.604 -1.936
N -0.245 -0.661 1.385
C 1.733 3.111 -1.817
C -2.571 -2.486 1.129
H -4.715 -3.671 -0.314
N 1.731 1.721 -1.397
C 2.911 3.353 -2.748
N 0.640 -0.233 -0.825
H 3.147 6.642 -2.258
N -3.596 -3.484 1.432
H -1.265 0.120 3.044
H -3.249 -4.111 2.147
H 0.808 3.325 -2.356
H 0.412 -0.438 3.839
H -1.078 -2.386 -1.394
O -0.444 1.785 -0.744
N 2.922 4.760 -3.119
H 1.866 -1.287 3.687

Structure: NC(=O)N1CC[C@@H]2NCOC[C@H]2C[C@@H]1NC(=O)NC1CNCNC1

39
C12H20ClN3O3
H -2.567 -0.556 -0.378
H -2.025 0.521 1.929
H 0.230 -2.065 5.077
C -1.098 -2.164 3.611
C -2.349 -2.482 0.571
C -1.778 -1.284 -0.178
C 0.769 2.101 -2.692
C -0.716 -0.547 0.642
H -3.169 -2.912 -0.004
H 1.538 0.229 -0.433
O -1.345 -3.340 3.808
H -0.252 -0.544 4.540
O 3.372 1.259 -1.821
C -2.850 -2.054 1.942
H 3.081 2.341 -0.144
C 2.727 2.340 -1.173
H 0.729 3.019 -0.738
H -1.347 -1.581 -1.134
H 1.286 0.040 -3.071
H -0.439 0.199 2.641
C 1.218 2.179 -1.232
H 1.350 1.061 -4.501
N -0.094 -1.508 4.305
H 0.940 3.077 -3.154
H -1.589 -3.254 0.695
C -0.383 0.779 -0.048
Cl 0.725 -1.616 0.806
N 0.864 0.973 -0.504
N -1.793 -1.399 2.701
H -3.669 -1.338 1.834
C -1.244 -0.231 2.053
C 3.055 1.234 -3.207
C 1.566 1.031 -3.432
H -3.196 -2.904 2.521
H 3.639 0.422 -3.634
H 3.382 2.176 -3.665
H -0.301 1.903 -2.731
H 3.008 3.287 -1.649
O -1.276 1.610 -0.153

Structure: NC(=O)N1CCC[C@@](Cl)(C(=O)N[C@@H]2CCCOC2)C1

39
C12H20ClN3O3
N 1.411 3.177 -3.823
H 1.303 4.063 -0.314
H 0.287 -1.737 0.320
H -3.064 -2.288 2.382
H 2.668 0.866 1.201
H 1.556 4.129 -3.536
H -2.059 -4.663 -0.426
H 2.316 3.956 -1.751
H -0.551 2.374 -0.032
C -0.033 1.754 -0.767
C 1.776 3.369 -1.016
C -2.639 -2.706 0.309
C 0.864 0.795 0.029
C -0.007 0.122 1.095
H -2.150 -2.216 -0.536
C -0.521 -3.345 2.117
C -2.455 -1.874 1.574
C -2.035 -4.087 0.496
H 3.469 3.068 0.272
N -0.135 -1.213 1.069
N 0.731 2.591 -1.661
H 0.536 -3.394 2.373
O -0.133 1.543 -3.488
H 1.118 3.095 -4.782
H -2.586 -4.640 1.267
C 0.610 2.382 -3.011
H -2.767 -0.841 1.425
O -0.666 -4.007 0.874
Cl 1.589 -0.389 -1.118
H -3.697 -2.800 0.060
H -1.100 -3.862 2.891
O -0.550 0.837 1.927
H -0.758 1.199 -1.356
C 2.743 2.459 -0.269
H 3.289 1.850 -0.990
C -0.991 -1.904 2.017
H 1.521 2.174 1.488
H -0.883 -1.405 2.980
C 1.992 1.568 0.712

Structure: NC(=O)N1CCC[C@@](Cl)(C(=O)N[C@H]2CCCOC2)C1

28
C6H13ClN4O3S
N -0.505 0.076 -0.387
H -2.962 2.312 0.161
H -0.554 -0.998 -2.213
H 2.668 -3.157 0.045
S -0.931 2.838 1.113
C -2.129 1.687 0.478
H 0.927 1.638 1.341
H -2.458 1.049 1.294
H 1.352 -1.327 1.168
C -0.711 -1.006 0.572
H 0.401 2.334 2.785
N 0.135 1.881 1.921
H -1.543 -1.649 0.265
N 3.099 -2.459 -0.536
O -0.302 3.442 -0.018
H -1.317 1.576 -1.508
O 2.686 -1.213 -2.400
N 1.007 -1.538 -0.903
H -0.896 -0.616 1.569
C 0.167 -0.534 -1.532
Cl -3.051 -0.025 -1.391
C -1.598 0.903 -0.704
H 3.940 -2.760 -0.997
H 0.770 0.190 -2.074
O -1.579 3.625 2.111
C 2.287 -1.707 -1.363
H 0.486 -2.811 0.716
C 0.613 -1.752 0.486

Structure: NC(=O)N1CCN([C@@H](Cl)CS(N)(=O)=O)C1

40
C11H21N3O3S2
H 2.363 -0.510 2.606
C -1.288 4.548 -0.630
O 0.190 -2.476 -2.025
H -0.533 -3.912 -1.144
O 0.534 -0.686 1.729
C 1.206 -2.210 -1.385
C 0.068 4.294 -1.268
H -1.164 2.960 1.679
H 2.404 -2.373 -2.963
N 1.191 -1.902 -0.064
H 1.696 -2.161 2.618
S 0.168 0.892 -0.931
H 3.114 -2.341 0.677
O -0.940 -4.377 -0.401
H -1.575 0.047 0.448
H -2.294 -2.813 -0.408
H -2.106 2.609 -1.061
H -1.937 5.049 -1.353
N 2.451 -2.288 -1.963
C 1.801 -1.243 2.035
H 2.840 -0.622 0.251
S 1.217 3.509 -0.108
N -1.194 2.474 0.792
H 3.181 -1.692 -1.617
C -0.829 -0.420 -0.194
H 0.643 1.687 1.277
C -1.951 3.247 -0.190
C -0.019 -1.414 0.633
H 0.551 5.224 -1.566
H -0.262 -3.163 1.839
H -2.412 -3.972 0.906
H -1.593 -2.012 1.888
H -2.930 3.449 0.244
H -1.322 -0.933 -1.014
C 0.148 2.121 0.412
C -0.896 -2.524 1.221
C -1.706 -3.417 0.289
H -1.169 5.214 0.227
H -0.033 3.665 -2.153
C 2.389 -1.528 0.669

Structure: NC(=O)N1CCO[C@@]1(CCO)CS[C@@H]1NCCCS1